Geometry, calculated (isolated molecules, Å, at the energy minimum)

16
C4H8O4
C -0.580 -0.116 -0.207
H 2.394 2.075 2.112
C -0.959 -1.486 -0.724
H -2.123 -0.709 -2.029
O 2.193 1.163 1.865
H -0.349 1.612 -1.035
H -0.155 -1.852 -1.372
O -0.500 0.716 -1.354
H -1.373 0.243 0.456
H 1.536 -0.512 -0.110
O -2.187 -1.445 -1.414
H -1.079 -2.181 0.106
C 1.140 1.212 1.033
O 0.606 2.251 0.728
H 0.693 -0.822 1.401
C 0.739 -0.149 0.544

Structure: O=C(O)C[C@@H](O)CO

27
C12H8F3NO3
H 1.733 1.617 -0.413
H -1.670 -0.957 -0.155
H -1.688 -3.015 3.652
F 3.471 1.863 -2.121
F 2.213 3.573 -1.801
N -1.566 0.061 2.558
C 0.662 -2.721 1.866
C 0.708 1.210 -2.283
O 0.723 -3.887 2.196
H -2.015 -0.747 -2.600
C -1.196 -0.225 -2.128
C 2.556 2.644 -2.693
O 0.329 0.291 1.180
C -0.346 0.548 -2.901
C -1.474 -2.069 3.188
C -0.475 -0.476 1.957
C -1.011 -0.344 -0.752
C 0.924 1.117 -0.919
C -2.184 -0.911 3.321
H -3.065 -0.683 3.893
C 0.049 0.333 -0.174
F 3.108 3.245 -3.728
H -1.840 1.024 2.479
C -0.374 -1.803 2.314
O 1.496 1.950 -3.152
H 1.414 -2.286 1.186
H -0.480 0.648 -3.967

Structure: O=Cc1cc[nH]c1Oc1cccc(OC(F)(F)F)c1

22
C7H10N2O3
H 1.893 0.368 1.592
H -0.374 2.209 -2.688
H -0.554 0.981 -1.482
H -1.570 -1.245 1.190
N -0.300 1.925 -1.728
H 1.311 2.673 0.936
C -0.680 -1.911 -0.622
O 1.437 -2.148 1.806
H -0.390 3.056 1.143
H 0.395 -3.655 -0.533
H -0.999 0.651 0.610
C 0.599 -1.359 1.415
C -0.738 -1.878 0.896
C 0.884 0.082 1.324
O -1.116 -1.009 -1.320
N -0.081 -3.008 -1.134
C 0.308 2.411 0.606
C 0.201 2.834 -0.861
O 0.543 3.952 -1.195
H -0.872 -2.877 1.301
C 0.001 0.979 0.867
H 0.101 -3.032 -2.121

Structure: NC(=O)C/C=C/C(=O)CC(N)=O

21
C5H13NSSi
C -0.075 0.030 -0.972
H -1.984 -1.601 -2.738
C 1.248 1.900 1.002
C -1.751 -0.572 -2.475
H 2.723 -0.943 1.703
H -1.417 0.244 1.967
H 1.947 2.219 0.228
H -3.948 -0.279 -1.684
C 2.207 -0.990 0.743
H 1.918 -2.027 0.567
N -1.207 -0.542 -1.133
H -0.878 -1.421 1.796
H -1.068 -0.151 -3.221
H 2.921 -0.704 -0.031
H 0.394 2.577 0.982
H 1.746 2.017 1.966
S -3.260 0.423 -2.591
Si 0.714 0.131 0.738
H -0.125 -0.372 3.005
H 0.435 0.466 -1.849
C -0.541 -0.405 1.998

Structure: C[Si](C)(C)/C=N/CS